Computed heats of reaction (gas phase, 298.15 K, ±0.6 kcal/mol)

reaction,ΔH (kcal/mol)
Fc1ccc(Cl)cn1 + chlorine (ClCl) ⇌ Fc1ncc(Cl)cc1Cl + hydrogen chloride (Cl),-25.5
Fc1ccc(Cl)cn1 + nitric acid (O[N+](=O)[O-]) ⇌ O=[N+]([O-])c1nc(F)ccc1Cl + water (O),-21.5